Geometry and vibrations of CC#C/C=N\C(=O)Cc1ccc(C)cc1, C13H13NO (computed, gas phase, Å, at the energy minimum)

Vibrational wavenumbers, cm⁻¹: 21, 32, 42, 57, 59, 75, 79, 128, 159, 203, 248, 295, 325, 346, 366, 396, 412, 449, 468, 509, 560, 650, 664, 708, 722, 779, 793, 830, 847, 852, 892, 943, 964, 970, 984, 1011, 1041, 1050, 1055, 1063, 1108, 1136, 1184, 1203, 1222, 1243, 1252, 1304, 1328, 1349, 1413, 1414, 1417, 1445, 1478, 1481, 1484, 1496, 1503, 1554, 1624, 1663, 1667, 1768, 2297, 3036, 3048, 3072, 3102, 3122, 3123, 3130, 3135, 3139, 3165, 3167, 3183, 3185
Zero-point energy: 590.3 kJ/mol
Entropy at 298.15 K (vibrations below 60 cm^-1 counted as 60): 529.7 J/(mol K)
Rotational constants (GHz): 0.916, 0.493, 0.410

28
CC#C/C=N\C(=O)Cc1ccc(C)cc1
C 0.0105 -1.9658 -2.1805
C 1.1195 -1.2642 -1.5509
C 2.0282 -0.6837 -1.0054
C 3.0775 0.0465 -0.3671
N 3.2503 0.1613 0.8925
C 2.4031 -0.5018 1.7996
O 2.5358 -1.6700 2.0702
C 1.3719 0.3996 2.4511
C 0.1972 0.5583 1.5191
C -0.7437 -0.4642 1.4019
C -1.7828 -0.3663 0.4869
C -1.9099 0.7500 -0.3411
C -3.0468 0.8596 -1.3178
C -0.9694 1.7700 -0.2173
C 0.0704 1.6775 0.7020
H -0.7229 -1.2494 -2.5476
H -0.4798 -2.6194 -1.4619
H 0.3610 -2.5645 -3.0189
H 3.7837 0.5571 -1.0142
H 1.8213 1.3682 2.6639
H 1.0693 -0.0752 3.3820
H -0.6481 -1.3471 2.0209
H -2.5044 -1.1702 0.4094
H -2.7718 1.4746 -2.1730
H -3.9200 1.3159 -0.8496
H -3.3474 -0.1217 -1.6828
H -1.0478 2.6464 -0.8480
H 0.7952 2.4781 0.7768